Enthalpies of isomers of C6H8O5 (calculated, isolated molecules, 298.15 K, ±0.2 kcal/mol):

{"isomer": "O=C(O)[C@@H]1C[C@@H](CO)OC1=O", "delta_h_relative_to_the_lowest_isomer_listed_kcal_per_mol": 0.0}
{"isomer": "O=C(O)[C@@H]1C[C@H](CO)OC1=O", "delta_h_relative_to_the_lowest_isomer_listed_kcal_per_mol": 0.3}